Vibrations of FC(F)(F)O[C@@H](Cl)CS, C3H4ClF3OS, computed (gas phase, harmonic)

Vibrational wavenumbers, cm⁻¹: 28, 68, 114, 160, 192, 262, 269, 339, 404, 442, 488, 604, 634, 691, 742, 772, 817, 885, 1002, 1069, 1132, 1208, 1220, 1253, 1282, 1312, 1324, 1419, 1464, 2714, 3089, 3130, 3154
Zero-point energy: 48.2 kcal/mol
Entropy at 298.15 K (vibrations below 60 cm^-1 counted as 60): 409.8 J/(mol K)
Rotational constants (GHz): 1.302, 0.919, 0.604